## Reaction energies (computed, isolated molecules, 298.15 K, ±0.7 kcal/mol)

reaction	type	heat of reaction (kcal/mol)	Gibbs energy of reaction (kcal/mol)
C=CC=CC(=O)Cc1ccc(C#N)cc1 + water (O) ⇌ C=CC=CC(O)(O)Cc1ccc(C#N)cc1	hydration of the carbonyl group	-4.4	7.3
C=CC=CC(=O)Cc1ccc(C#N)cc1 + water (O) ⇌ CC(O)C=CC(=O)Cc1ccc(C#N)cc1	addition of water to the C=C bond	-7.6	3.4
C=CC=CC(=O)Cc1ccc(C#N)cc1 + ethylene (C=C) ⇌ N#Cc1ccc(CC(=O)C2C=CCCC2)cc1	Diels-Alder reaction with ethylene	-37.4	-22.9
C=CC=CC(=O)Cc1ccc(C#N)cc1 + nitric acid (O[N+](=O)[O-]) ⇌ C=CC=CC(=O)Cc1ccc(C#N)c([N+](=O)[O-])c1 + water (O)	nitration of the aromatic ring with nitric acid	-23.8	-22.0
C=CC=CC(=O)Cc1ccc(C#N)cc1 + bromine (BrBr) ⇌ C=CC(Br)C(Br)C(=O)Cc1ccc(C#N)cc1	addition of bromine to the C=C bond	-21.4	-9.4
C=CC=CC(=O)Cc1ccc(C#N)cc1 + hydrogen ([H][H]) ⇌ C=CCCC(=O)Cc1ccc(C#N)cc1	hydrogenation of the C=C bond	-23.6	-14.7
C=CC=CC(=O)Cc1ccc(C#N)cc1 + 1,3-butadiene (C=CC=C) ⇌ N#Cc1ccc(CC(=O)C=CC2CC=CCC2)cc1	Diels-Alder reaction with 1,3-butadiene	-35.9	-21.2
C=CC=CC(=O)Cc1ccc(C#N)cc1 + hydroxylamine (NO) ⇌ C=CC=CC(Cc1ccc(C#N)cc1)=NO + water (O)	oxime formation	-13.1	-11.2
C=CCC(=O)C=CCC + bromine (BrBr) ⇌ CCC=CC(=O)CC(Br)CBr	addition of bromine to the C=C bond	-30.2	-18.1
C=CCC(=O)C=CCC + 1,3-butadiene (C=CC=C) ⇌ C=CCC(=O)C1CC=CCC1CC	Diels-Alder reaction with 1,3-butadiene	-37.4	-22.2
C=CCC(=O)C=CCC + water (O) ⇌ CCC=CC(=O)CC(C)O	addition of water to the C=C bond	-16.0	-3.9
C=CCC(=O)C=CCC + hydrogen ([H][H]) ⇌ C=CCC(O)C=CCC	hydrogenation of the C=O bond	-13.0	-4.0
C=CCC(=O)C=CCC + hydrogen ([H][H]) ⇌ C=CCC(=O)CCCC	hydrogenation of the C=C bond	-27.4	-18.6
C=CCC(=O)C=CCC + bromine (BrBr) ⇌ C=CCC(=O)C(Br)C(Br)CC	addition of bromine to the C=C bond	-26.2	-14.2
C=CCC(=O)C=CCC + hydrogen cyanide (C#N) ⇌ C=CCC(O)(C#N)C=CCC	addition of hydrogen cyanide to the carbonyl group	-9.6	1.6
C=CCC(=O)C=CCC + hydrogen chloride (Cl) ⇌ C=CCC(=O)C(Cl)CCC	addition of hydrogen chloride to the C=C bond	-11.6	-0.8
C=CCC(=O)C=CCN + 1,3-butadiene (C=CC=C) ⇌ NCC=CC(=O)CC1CC=CCC1	Diels-Alder reaction with 1,3-butadiene	-40.5	-25.3
C=CCC(=O)C=CCN + water (O) ⇌ CC(O)CC(=O)C=CCN	addition of water to the C=C bond	-15.8	-3.8
C=CCC(=O)C=CCN + chlorine (ClCl) ⇌ C=CCC(=O)C=CC(N)Cl + hydrogen chloride (Cl)	chlorination of a saturated carbon	-33.8	-32.7
C=CCC(=O)C=CCN + hydrogen chloride (Cl) ⇌ C=CCC(=O)C(Cl)CCN	addition of hydrogen chloride to the C=C bond	-11.9	-0.9
C=CCC(=O)C=CCN + methylamine (CN) ⇌ C=CCC(C=CCN)=NC + water (O)	imine formation with methylamine	-1.4	0.2
C=CCC(=O)C=CCN + water (O) ⇌ C=CCC(O)(O)C=CCN	hydration of the carbonyl group	-4.7	7.3
C=CCC(=O)C=CCN + hydrogen bromide (Br) ⇌ NCC=CC(=O)CCCBr	addition of hydrogen bromide to the C=C bond	-18.5	-7.2
C=CCC(=O)C=CCN + bromine (BrBr) ⇌ C=CCC(=O)C(Br)C(Br)CN	addition of bromine to the C=C bond	-26.6	-14.5
C=CCC(=O)C=Cc1ccc(C)cc1 + chlorine (ClCl) ⇌ C=CCC(=O)C=Cc1ccc(C)cc1Cl + hydrogen chloride (Cl)	chlorination of the aromatic ring	-28.7	-27.6
C=CCC(=O)C=Cc1ccc(C)cc1 + water (O) ⇌ Cc1ccc(C=CC(=O)CCCO)cc1	addition of water to the C=C bond	-10.3	2.0
C=CCC(=O)C=Cc1ccc(C)cc1 + nitric acid (O[N+](=O)[O-]) ⇌ C=CCC(=O)C=Cc1ccc(C)cc1[N+](=O)[O-] + water (O)	nitration of the aromatic ring with nitric acid	-26.7	-24.8
C=CCC(=O)C=Cc1ccc(C)cc1 + hydrogen bromide (Br) ⇌ C=CCC(=O)CC(Br)c1ccc(C)cc1	addition of hydrogen bromide to the C=C bond	-12.5	-1.4
C=CCC(=O)C=Cc1ccc(C)cc1 + hydrogen bromide (Br) ⇌ C=CCC(=O)C(Br)Cc1ccc(C)cc1	addition of hydrogen bromide to the C=C bond	-12.6	-0.8
C=CCC(=O)C=Cc1ccc(C)cc1 + hydrogen chloride (Cl) ⇌ Cc1ccc(C=CC(=O)CC(C)Cl)cc1	addition of hydrogen chloride to the C=C bond	-18.5	-7.1
C=CCC(=O)C=Cc1ccc(C)cc1 + methane (C) ⇌ ethylene (C=C) + CCC(=O)C=Cc1ccc(C)cc1	exchange of groups with methane	4.0	3.0
C=CCC(=O)C=Cc1ccc(C)cc1 + hydrogen chloride (Cl) ⇌ C=CCC(=O)C(Cl)Cc1ccc(C)cc1	addition of hydrogen chloride to the C=C bond	-9.3	1.8
C=CCC=CC(=O)CC + methane (C) ⇌ C=CCC=CC=O + propane (CCC)	exchange of groups with methane	8.5	7.1
C=CCC=CC(=O)CC + hydroxylamine (NO) ⇌ C=CCC=CC(CC)=NO + water (O)	oxime formation	-11.4	-9.4
C=CCC=CC(=O)CC + bromine (BrBr) ⇌ C=CCC(Br)C(Br)C(=O)CC	addition of bromine to the C=C bond	-25.8	-13.6
C=CCC=CC(=O)CC + methane (C) ⇌ propene (C=CC) + CC=CC(=O)CC	exchange of groups with methane	1.7	-0.2
C=CCC=CC(=O)CC + water (O) ⇌ C=CCC=CC(O)(O)CC	hydration of the carbonyl group	-2.6	9.3
C=CCC=CC(=O)CC + water (O) ⇌ C=CCCC(O)C(=O)CC	addition of water to the C=C bond	-10.2	1.2
C=CCC=CC(=O)CC + hydrogen chloride (Cl) ⇌ CCC(=O)C=CCCCCl	addition of hydrogen chloride to the C=C bond	-15.8	-4.7
C=CCC=CC(=O)CC + hydrogen chloride (Cl) ⇌ C=CCCC(Cl)C(=O)CC	addition of hydrogen chloride to the C=C bond	-12.2	-1.1
C=CCC=CC(=O)CC(C)=O + hydrogen bromide (Br) ⇌ CC(=O)CC(=O)C=CCC(C)Br	addition of hydrogen bromide to the C=C bond	-19.4	-8.4
C=CCC=CC(=O)CC(C)=O + hydrogen ([H][H]) ⇌ C=CCCCC(=O)CC(C)=O	hydrogenation of the C=C bond	-26.7	-18.1
C=CCC=CC(=O)CC(C)=O + methane (C) ⇌ C=CCC=CC(=O)CC=O + ethane (CC)	exchange of groups with methane	11.1	10.0
C=CCC=CC(=O)CC(C)=O + water (O) ⇌ CC(=O)CC(=O)C=CCCCO	addition of water to the C=C bond	-9.4	2.4
C=CCC=CC(=O)CC(C)=O + chlorine (ClCl) ⇌ C=CCC=CC(=O)CC(=O)CCl + hydrogen chloride (Cl)	chlorination of a saturated carbon	-24.5	-24.2
C=CCC=CC(=O)CC(C)=O + hydrogen cyanide (C#N) ⇌ C=CCC=CC(O)(C#N)CC(C)=O	addition of hydrogen cyanide to the carbonyl group	-9.2	1.9
C=CCC=CC(=O)CC(C)=O + hydrogen ([H][H]) ⇌ C=CCC=CC(=O)CC(C)O	hydrogenation of the C=O bond	-15.7	-6.9
C=CCC=CC(=O)CC(C)=O + methylamine (CN) ⇌ C=CCC=CC(CC(C)=O)=NC + water (O)	imine formation with methylamine	-1.1	-0.2